Conformers, calculated (gas phase, atoms numbered as in the SMILES, hydrogens last, ±0.4 kJ/mol):

NCCC(=O)O/N=C\c1ccco1:

conformer  shape                                                                                       energy above the lowest (kJ/mol)
1          H14-N1-C2-C3 -74°; N1-C2-C3-C4 67°; C2-C3-C4-O5 0°; C3-C4-O6-N7 -2°; C4-O6-N7-C8 180°       0.0
2          H14-N1-C2-C3 -170°; N1-C2-C3-C4 -66°; C2-C3-C4-O5 -4°; C3-C4-O6-N7 180°; C4-O6-N7-C8 -178°  4.0
3          H14-N1-C2-C3 69°; N1-C2-C3-C4 -70°; C2-C3-C4-O5 -93°; C3-C4-O6-N7 179°; C4-O6-N7-C8 175°    8.0
4          H14-N1-C2-C3 173°; N1-C2-C3-C4 180°; C2-C3-C4-O5 98°; C3-C4-O6-N7 -1°; C4-O6-N7-C8 -179°    10.3
5          H14-N1-C2-C3 70°; N1-C2-C3-C4 -176°; C2-C3-C4-O5 98°; C3-C4-O6-N7 -2°; C4-O6-N7-C8 -178°    10.6

C[C@@H]1CC[C@@H](C(F)F)C[C@@H]1C(F)(F)F:

conformer  shape                                                                                               energy above the lowest (kJ/mol)
1          C4-C5-C6-F7 -177°; C9-C10-C11-F12 165°; C1 on C2 equatorial; C6 on C5 equatorial; C11 on C10 axial  0.0
2          C4-C5-C6-F7 -177°; C9-C10-C11-F12 -54°; C1 on C2 axial; C6 on C5 axial; C11 on C10 equatorial       2.2
3          C4-C5-C6-F7 69°; C9-C10-C11-F12 -54°                                                                15.6
4          C4-C5-C6-F7 -180°; C9-C10-C11-F12 -179°                                                             19.0

C[C@@H]1CC[C@@H](C(F)F)C[C@H]1C(F)(F)F:

conformer  shape                                                                                                  energy above the lowest (kJ/mol)
1          C4-C5-C6-F7 -59°; C9-C10-C11-F12 73°; C1 on C2 equatorial; C6 on C5 equatorial; C11 on C10 equatorial  0.0
2          C4-C5-C6-F7 55°; C9-C10-C11-F12 -62°                                                                   18.0
3          C4-C5-C6-F7 -179°; C9-C10-C11-F12 -174°                                                                29.3

C[C@@H]1CC[C@H](C(F)F)C[C@@H]1C(F)(F)F:

conformer  shape                                                                                             energy above the lowest (kJ/mol)
1          C4-C5-C6-F7 58°; C9-C10-C11-F12 -54°; C1 on C2 axial; C6 on C5 equatorial; C11 on C10 equatorial  0.0
2          C4-C5-C6-F7 -179°; C9-C10-C11-F12 158°; C1 on C2 equatorial; C6 on C5 axial; C11 on C10 axial     18.1
3          C4-C5-C6-F7 180°; C9-C10-C11-F12 66°                                                              21.2
4          C4-C5-C6-F7 55°; C9-C10-C11-F12 47°                                                               24.3

C[C@@H]1CC[C@H](C(F)F)C[C@H]1C(F)(F)F:

conformer  shape                                                                                        energy above the lowest (kJ/mol)
1          C4-C5-C6-F7 -64°; C9-C10-C11-F12 64°; C1 on C2 axial; C6 on C5 equatorial; C11 on C10 axial  0.0
2          C4-C5-C6-F7 -63°; C9-C10-C11-F12 179°                                                        11.8
3          C4-C5-C6-F7 174°; C9-C10-C11-F12 61°                                                         13.0
4          C4-C5-C6-F7 -180°; C9-C10-C11-F12 -47°                                                       15.7

C#CCOC(=O)CSC:

conformer  shape                                                                 energy above the lowest (kJ/mol)
1          C2-C3-O4-C5 79°; C3-O4-C5-O6 5°; O4-C5-C7-S8 89°; C5-C7-S8-C9 67°     0.0
2          C2-C3-O4-C5 -179°; C3-O4-C5-O6 3°; O4-C5-C7-S8 93°; C5-C7-S8-C9 70°   0.0
3          C2-C3-O4-C5 178°; C3-O4-C5-O6 2°; O4-C5-C7-S8 79°; C5-C7-S8-C9 -82°   2.2
4          C2-C3-O4-C5 -179°; C3-O4-C5-O6 0°; O4-C5-C7-S8 173°; C5-C7-S8-C9 68°  4.6